Distorted molecules: calculated positions (Å), displacements from the relaxed shape (Å), forces (kcal/mol/Å, ±0.2) and work on the way back, half of force times distance (kcal/mol); atoms in the order of the SMILES, hydrogens last

C[C@@H](CP(C)C)OC(=O)CC(F)(F)F

28
positions, displacements, forces, work
C 2.446 -1.200 -0.318 -0.012 -0.060 -0.032 2.9 58.7 67.9 2.9
C 1.132 -0.347 -0.194 -0.046 0.000 -0.019 106.5 52.3 -15.1 2.3
C 0.014 -1.068 -0.603 0.073 0.070 -0.034 -120.3 -110.2 47.9 9.1
P -0.253 -1.403 -2.294 -0.059 -0.030 0.105 52.7 26.8 -80.8 6.2
C -1.732 -2.329 -2.419 0.042 -0.024 0.001 -74.1 38.4 -2.8 2.0
C -0.856 0.287 -2.824 -0.027 -0.001 0.034 56.9 -18.9 -67.9 1.9
O 1.018 0.081 1.126 -0.057 0.036 -0.097 11.7 -10.3 69.7 3.9
C 0.254 1.137 1.484 -0.049 0.029 0.013 37.7 -31.5 -62.9 1.8
O -0.317 1.755 0.646 -0.034 0.007 0.006 -25.9 28.2 -6.9 -0.5
C 0.297 1.368 2.910 0.013 -0.006 -0.049 12.1 3.9 83.3 2.0
C -0.474 2.607 3.326 0.031 0.012 -0.024 -55.4 -1.6 0.4 0.9
F -1.799 2.485 3.043 -0.007 -0.010 0.026 8.7 -8.5 -5.7 0.1
F -0.129 3.762 2.758 -0.108 0.054 -0.042 18.4 -11.7 10.6 1.5
F -0.462 2.716 4.662 -0.010 -0.039 -0.019 18.9 7.6 -2.1 0.2
H 2.611 -1.419 -1.316 0.024 0.064 -0.005 1.1 -26.6 -40.5 0.7
H 2.383 -1.997 0.420 -0.035 0.012 0.051 -0.5 -11.5 -13.0 0.4
H 3.353 -0.597 -0.002 0.039 -0.067 0.005 -26.4 -8.2 -5.6 0.3
H 1.312 0.576 -0.776 0.077 0.003 -0.020 -8.4 -8.9 -3.9 0.3
H -0.956 -0.655 -0.265 -0.001 -0.030 -0.050 11.5 7.4 6.3 0.3
H -0.025 -2.171 -0.075 -0.008 -0.046 0.025 8.9 55.0 -23.7 1.6
H -1.647 -3.311 -2.098 -0.032 -0.001 -0.068 6.3 -42.1 19.7 0.7
H -2.110 -2.393 -3.453 0.012 0.002 -0.005 13.9 4.7 3.8 -0.1
H -2.589 -1.820 -1.882 -0.045 -0.011 -0.055 17.1 -14.7 -4.4 0.2
H -0.022 1.039 -2.739 0.016 0.007 0.036 -19.7 -18.0 -3.3 0.3
H -1.211 0.254 -3.919 -0.053 -0.012 -0.023 15.4 0.6 37.0 0.8
H -1.638 0.575 -2.240 0.024 -0.018 -0.017 -52.7 22.1 40.1 1.2
H -0.179 0.478 3.436 -0.038 -0.035 -0.034 10.6 27.1 -13.7 0.4
H 1.313 1.494 3.443 0.008 -0.002 0.126 -27.9 -10.1 -34.2 2.3

Sum of the work: 43.6 kcal/mol. Energy above the relaxed shape: 43.1 kcal/mol

Cc1ccc([C@@H]2COC(=O)[C@@H]2C(N)=O)cc1

29
positions, displacements, forces, work
C -3.530 -2.236 0.990 -0.055 -0.084 0.000 -3.9 271.0 -47.9 11.3
C -2.224 -1.365 0.942 -0.030 0.006 0.020 83.9 -0.6 -19.5 1.5
C -0.947 -2.073 1.218 0.021 -0.093 0.027 -81.5 166.3 -34.6 9.1
C 0.218 -1.320 1.214 -0.003 -0.050 0.121 7.0 55.7 -47.4 4.3
C 0.165 0.084 0.725 -0.056 0.008 -0.005 40.2 -37.1 16.3 1.3
C 1.537 0.829 0.532 0.000 0.019 -0.079 -5.0 -27.1 158.7 6.5
C 1.415 2.366 0.959 -0.028 0.068 0.016 102.2 -60.2 -51.7 3.9
O 1.028 2.891 -0.245 -0.025 -0.059 0.041 -7.6 22.1 -70.7 2.0
C 1.364 2.065 -1.331 0.035 -0.093 0.008 -67.0 137.3 -43.0 7.7
O 1.103 2.514 -2.443 0.062 0.047 0.020 15.0 -33.7 32.6 0.0
C 1.945 0.900 -0.851 -0.088 -0.009 -0.008 131.9 -31.4 -7.8 5.6
C 1.860 -0.400 -1.610 -0.056 -0.019 0.027 16.3 34.9 12.7 0.6
N 1.204 -0.255 -2.797 -0.094 0.044 0.032 36.5 -156.1 13.8 4.9
O 2.418 -1.339 -1.061 0.038 0.067 0.112 -22.0 -6.5 -35.4 2.6
C -1.070 0.764 0.385 -0.067 0.073 -0.079 270.2 -122.7 55.9 15.7
C -2.049 0.081 0.460 0.142 0.107 -0.101 -342.1 -251.0 47.3 40.1
H -4.455 -1.580 1.224 -0.138 -0.075 -0.005 34.9 -15.6 1.9 1.8
H -3.790 -2.554 0.115 -0.104 0.076 0.083 -21.7 -57.8 -120.3 6.1
H -3.449 -2.846 1.660 -0.031 0.089 -0.084 20.2 -163.1 163.9 14.5
H -1.073 -2.986 1.519 -0.130 0.036 0.040 1.8 -122.4 37.9 1.6
H 1.176 -1.856 1.325 0.014 -0.090 0.041 -9.3 19.0 2.6 0.9
H 2.281 0.327 1.370 0.001 0.010 0.136 -35.1 21.9 -61.1 4.1
H 2.483 2.749 1.195 0.078 0.044 -0.058 -40.4 -10.2 3.6 1.9
H 0.687 2.612 1.615 0.001 0.080 -0.070 -42.2 10.0 59.5 1.7
H 3.257 1.262 -0.910 0.156 0.107 -0.082 -81.6 -26.4 4.3 8.0
H 1.029 0.578 -3.220 0.014 -0.019 -0.029 -9.9 66.1 -23.4 0.4
H 1.321 -1.136 -3.383 0.072 -0.007 0.008 -13.0 44.5 18.8 0.5
H -1.038 1.643 0.203 0.007 -0.093 0.021 6.5 248.4 -60.6 12.2
H -3.106 0.347 0.289 0.023 -0.125 -0.063 15.5 24.6 -6.3 1.2

Sum of the work: 171.8 kcal/mol. Energy above the relaxed shape: 164.6 kcal/mol

CCC/C=C\COS(=O)(=O)O

23
positions, displacements, forces, work
C -1.285 1.090 -1.601 0.000 0.000 0.000 19.7 17.9 -14.8 0.0
C 0.061 0.763 -2.344 0.058 0.104 -0.054 -101.2 -183.0 85.2 14.8
C 0.996 -0.002 -1.332 0.000 0.000 0.000 5.9 23.1 -14.5 0.0
C 0.422 -1.234 -0.701 0.000 0.000 0.000 -6.7 5.4 -8.2 0.0
C 0.526 -1.632 0.573 0.000 0.000 0.000 1.0 1.2 0.8 0.0
C 1.296 -0.928 1.641 0.000 0.000 0.000 -0.7 0.2 -0.2 0.0
O 0.445 -0.544 2.759 0.000 0.000 0.000 -0.4 0.2 0.0 0.0
S -0.534 0.662 2.537 0.000 0.000 0.000 1.5 0.8 -1.5 0.0
O -1.007 1.027 3.808 0.000 0.000 0.000 -0.2 0.0 0.5 0.0
O 0.081 1.588 1.649 0.000 0.000 0.000 -0.6 -0.8 1.0 0.0
O -1.751 0.002 1.792 0.000 0.000 0.000 -0.5 -0.4 -0.5 0.0
H -1.938 1.630 -2.284 0.000 0.000 0.000 -3.2 1.1 2.0 0.0
H -1.074 1.738 -0.749 0.000 0.000 0.000 -2.3 0.1 0.7 0.0
H -1.848 0.223 -1.247 0.000 0.000 0.000 7.8 -3.4 -4.7 0.0
H 0.482 1.527 -2.743 0.000 0.000 0.000 62.8 113.7 -58.1 0.0
H -0.227 -0.032 -3.104 0.000 0.000 0.000 12.3 27.7 7.9 0.0
H 1.298 0.718 -0.572 0.000 0.000 0.000 1.9 -1.6 1.8 0.0
H 1.894 -0.281 -1.891 0.000 0.000 0.000 1.9 -1.6 2.5 0.0
H -0.138 -1.879 -1.372 0.000 0.000 0.000 -0.1 -0.5 0.1 0.0
H 0.043 -2.554 0.876 0.000 0.000 0.000 0.5 0.0 -0.5 0.0
H 2.013 -1.598 2.105 0.000 0.000 0.000 0.3 -0.3 0.2 0.0
H 1.808 -0.042 1.280 0.000 0.000 0.000 0.1 0.0 -0.1 0.0
H -1.506 -0.140 0.865 0.000 0.000 0.000 0.2 0.2 0.5 0.0

Sum of the work: 14.8 kcal/mol. Energy above the relaxed shape: 13.6 kcal/mol

N#Cc1ccc(COC(=N)CC(N)=O)cc1

27
positions, displacements, forces, work
N -2.979 -3.396 3.861 0.000 0.000 0.000 -0.5 -0.2 0.6 0.0
C -2.210 -3.006 3.088 0.000 0.000 0.000 0.5 0.3 -0.6 0.0
C -1.254 -2.523 2.133 0.000 0.000 0.000 -0.7 -0.3 -0.1 0.0
C -0.014 -2.054 2.571 0.000 0.000 0.000 1.0 0.3 -0.3 0.0
C 0.907 -1.595 1.641 0.000 0.000 0.000 -0.9 -0.3 0.2 0.0
C 0.603 -1.591 0.280 0.000 0.000 0.000 0.7 0.5 0.2 0.0
C 1.616 -1.077 -0.704 0.000 0.000 0.000 -0.1 -0.7 -0.3 0.0
O 1.685 0.358 -0.681 0.000 0.000 0.000 2.1 2.3 1.5 0.0
C 0.764 1.004 -1.434 0.000 0.000 0.000 -4.8 -7.2 -3.7 0.0
N -0.093 0.391 -2.129 0.000 0.000 0.000 4.7 1.0 3.6 0.0
C 0.990 2.492 -1.304 0.000 0.000 0.000 -12.5 1.7 -14.4 0.0
C -0.240 3.319 -1.612 0.000 0.000 0.000 -87.6 -8.6 -109.6 0.0
N -0.511 4.305 -0.723 0.000 0.000 0.000 -7.2 -27.3 -39.8 0.0
O -1.126 3.077 -2.902 -0.204 -0.056 -0.298 110.1 32.0 164.2 36.6
C -0.639 -2.056 -0.146 0.000 0.000 0.000 -0.5 -0.4 0.0 0.0
C -1.567 -2.525 0.773 0.000 0.000 0.000 0.5 0.3 0.0 0.0
H 0.220 -2.062 3.625 0.000 0.000 0.000 -0.1 0.0 0.2 0.0
H 1.871 -1.236 1.974 0.000 0.000 0.000 0.2 0.0 0.1 0.0
H 1.387 -1.412 -1.712 0.000 0.000 0.000 0.0 0.3 0.2 0.0
H 2.616 -1.397 -0.421 0.000 0.000 0.000 0.0 0.0 0.0 0.0
H -0.661 1.069 -2.631 0.000 0.000 0.000 -3.2 4.3 -2.4 0.0
H 1.381 2.699 -0.309 0.000 0.000 0.000 -2.4 2.3 1.2 0.0
H 1.762 2.778 -2.021 0.000 0.000 0.000 0.0 -0.1 -0.5 0.0
H -1.318 4.879 -0.884 0.000 0.000 0.000 -2.2 1.6 -1.0 0.0
H 0.015 4.418 0.121 0.000 0.000 0.000 3.2 -1.7 1.1 0.0
H -0.878 -2.027 -1.199 0.000 0.000 0.000 -0.1 0.1 -0.1 0.0
H -2.531 -2.886 0.447 0.000 0.000 0.000 -0.1 -0.1 0.0 0.0

Sum of the work: 36.6 kcal/mol. Energy above the relaxed shape: 55.3 kcal/mol